**Computed conformers (gas phase, atoms numbered as in the SMILES, hydrogens last, ±0.004 eV)**

CC(=O)OC(=S)CC(C)(C)C

conformer: shape, ΔE (eV)
- 1: C1-C2-O4-C5 90°; C2-O4-C5-S6 -3°; O4-C5-C7-C8 -84°; C5-C7-C8-C9 62°, 0.000
- 2: C1-C2-O4-C5 156°; C2-O4-C5-S6 -41°; O4-C5-C7-C8 -87°; C5-C7-C8-C9 -65°, 0.009
- 3: C1-C2-O4-C5 -84°; C2-O4-C5-S6 -3°; O4-C5-C7-C8 -85°; C5-C7-C8-C9 -63°, 0.010
- 4: C1-C2-O4-C5 173°; C2-O4-C5-S6 127°; O4-C5-C7-C8 -70°; C5-C7-C8-C9 -175°, 0.032
- 5: C1-C2-O4-C5 174°; C2-O4-C5-S6 121°; O4-C5-C7-C8 -76°; C5-C7-C8-C9 -178°, 0.032

CC(=O)OC(=S)CCCO

- 1: C1-C2-O4-C5 180°; C2-O4-C5-S6 -113°; O4-C5-C7-C8 -153°; C5-C7-C8-C9 66°; C7-C8-C9-O10 57°; hydrogen bond O10-H···O3 2.03 Å, 0.000
- 2: C1-C2-O4-C5 162°; C2-O4-C5-S6 -56°; O4-C5-C7-C8 -68°; C5-C7-C8-C9 -66°; C7-C8-C9-O10 -63°, 0.095
- 3: C1-C2-O4-C5 -170°; C2-O4-C5-S6 -138°; O4-C5-C7-C8 -115°; C5-C7-C8-C9 160°; C7-C8-C9-O10 -58°, 0.103
- 4: C1-C2-O4-C5 169°; C2-O4-C5-S6 131°; O4-C5-C7-C8 -87°; C5-C7-C8-C9 60°; C7-C8-C9-O10 55°, 0.107
- 5: C1-C2-O4-C5 -173°; C2-O4-C5-S6 -128°; O4-C5-C7-C8 -125°; C5-C7-C8-C9 -172°; C7-C8-C9-O10 -58°, 0.140

CC(=O)OC(=S)CS

- 1: C1-C2-O4-C5 161°; C2-O4-C5-S6 151°; O4-C5-C7-S8 -47°; C5-C7-S8-H14 -65°, 0.000
- 2: C1-C2-O4-C5 -82°; C2-O4-C5-S6 -5°; O4-C5-C7-S8 -71°; C5-C7-S8-H14 70°, 0.034
- 3: C1-C2-O4-C5 -167°; C2-O4-C5-S6 -147°; O4-C5-C7-S8 46°; C5-C7-S8-H14 -95°, 0.041

CC(=O)OC(=S)Cc1ccc([N+](=O)[O-])cc1

- 1: C1-C2-O4-C5 166°; C2-O4-C5-S6 139°; O4-C5-C7-C8 -43°; C5-C7-C8-C9 115°; C10-C11-N12-O13 180°, 0.000
- 2: C1-C2-O4-C5 -85°; C2-O4-C5-S6 -3°; O4-C5-C7-C8 -76°; C5-C7-C8-C9 -81°; C10-C11-N12-O13 178°, 0.013

CC(=O)OC(=S)Cc1ccncc1

- 1: C1-C2-O4-C5 -164°; C2-O4-C5-S6 -141°; O4-C5-C7-C8 44°; C5-C7-C8-C9 -116°, 0.000
- 2: C1-C2-O4-C5 164°; C2-O4-C5-S6 140°; O4-C5-C7-C8 -42°; C5-C7-C8-C9 118°, 0.000

CC(=O)OC(C)=S

- 1: C1-C2-O4-C5 88°; C2-O4-C5-C6 179°, 0.000
- 2: C1-C2-O4-C5 179°; C2-O4-C5-C6 -74°, 0.025
- 3: C1-C2-O4-C5 172°; C2-O4-C5-C6 -45°, 0.026